Deprotonation enthalpies of CC(=O)CC=S, computed (isolated molecules, 298.15 K, ±0.4 kcal/mol):

ion formed	atom	deprotonation enthalpy (kcal/mol)
CC(=O)[CH-]C=S	C	324.6
[CH2-]C(=O)CC=S	C	355.8